**Enthalpies of isomers, calculated (isolated molecules, 298.15 K)**

C17H26O4S (±0.3 kcal/mol)

isomer: enthalpy above the lowest of these (kcal/mol)
CCO[C@@H]1O[C@@H](C(C)C)CC[C@H](C(=O)Oc2cccs2)[C@H]1C: 0.0
CCO[C@@H]1O[C@@H](C(C)C)CC[C@@H](C(=O)Oc2cccs2)[C@@H]1C: 2.1
CCO[C@@H]1O[C@@H](C(C)C)CC[C@H](C(=O)Oc2cccs2)[C@@H]1C: 4.2
CCO[C@@H]1O[C@H](C(C)C)CC[C@@H](C(=O)Oc2cccs2)[C@@H]1C: 4.4

C4H11NO2 (±0.3 kcal/mol)

CN(C)COCO: 0.0
COCOCCN: 3.6

C7H15NO3Si (±0.5 kcal/mol)

C[Si](C)(C)[C@@H](N[C@@H]1CO1)C(=O)O: 0.0
CC(=O)OC[C@@H](N=O)[Si](C)(C)C: 24.8
COCC(=O)O/N=C\[Si](C)(C)C: 32.0

C8H6F2O (±0.2 kcal/mol)

C#C/C(=C\C=C)C(=O)C(F)F: 0.0
C#C/C(=C/C=C)C(=O)C(F)F: 3.0

C11H23NO (±0.2 kcal/mol)

CN(C)[C@@H]1CCC[C@H](C(C)(C)C)O1: 0.0
CN(C)[C@@H]1CCC[C@@H](C(C)(C)C)O1: 1.8

C11H17O3P (±0.7 kcal/mol)

COP(=O)(OC)c1ccc(C(C)C)cc1: 0.0
COP(=O)(CCCc1ccccc1)OC: 0.2
CCCc1cccc(P(=O)(OC)OC)c1: 1.0
C[C@@H](Cc1ccco1)OC(=O)CP(C)C: 59.6
COc1ccc(C(O)(O)CP(C)C)cc1: 59.7
C[C@@H](CP(C)C)OC(=O)Cc1ccco1: 62.9
CO[C@@](O)(CP(C)C)Oc1ccccc1: 64.0
CO[C@@](O)(COc1ccccc1)P(C)C: 77.8

C11H14O (±0.2 kcal/mol)

C=C[C@@H]1CC[C@H](c2ccco2)C1: 0.0
C=C[C@@H]1CC[C@@H](c2ccco2)C1: 0.1

C8H8O3 (±0.2 kcal/mol)

C#CCC(=O)/C=C(\O)[C@@H]1CO1: 0.0
C#CCC(=O)/C=C(/O)[C@@H]1CO1: 5.9